# Enthalpies of isomers, calculated (gas phase, 298.15 K)

## C11H19N (±0.2 kcal/mol)

isomer: relative enthalpy (kcal/mol)
CC(C)(C)[C@H]1CC[C@@H](C#N)CC1: 0.0
CC(C)(C)[C@H]1CC[C@H](C#N)CC1: 0.2

## C12H13BrO (±0.2 kcal/mol)

COc1ccc(/C=C(/Br)C2CC2)cc1: 0.0
COc1ccc(/C=C(\Br)C2CC2)cc1: 0.2

## C11H11NO4 (±0.3 kcal/mol)

O=[N+]([O-])c1ccc([C@@H](O)/C=C/[C@H]2CO2)cc1: 0.0
O=[N+]([O-])c1ccc([C@@H](O)/C=C/[C@@H]2CO2)cc1: 0.6
O=[N+]([O-])c1ccc([C@@H](O)/C=C\[C@@H]2CO2)cc1: 1.2
O=[N+]([O-])c1ccc([C@@H](O)/C=C\[C@H]2CO2)cc1: 2.0

## C7H12N6O2 (±0.2 kcal/mol)

NN[C@@H]1COc2nn(C/C=N/O)nc2C1: 0.0
NN[C@@H]1COc2nn(C/C=N\O)nc2C1: 0.2

## C16H17N3O3 (±0.3 kcal/mol)

CC(=O)N/C=C\c1cc(NO)nc2c3c(c(C)cc12)CCO3: 0.0
CC(=O)N/C=C/c1cc(NO)nc2c3c(c(C)cc12)CCO3: 1.0

## C8H9FNO2P (±0.6 kcal/mol)

CP(C)c1cc([N+](=O)[O-])ccc1F: 0.0
O=[N+]([O-])c1ccc(C[P@@H]CF)cc1: 9.1